Computed reaction thermochemistry (gas phase, 298.15 K, machine-learned potential, ±3 kJ/mol):

reaction	reaction enthalpy (kJ/mol)	Gibbs energy of reaction (kJ/mol)
COc1ccc(C(C)=O)cn1 + water (O) → COc1ccc(C(C)(O)O)cn1	-9	41
COc1ccc(C(C)=O)cn1 + methane (C) → acetaldehyde (CC=O) + COc1ccc(C)cn1	46	35
COc1ccc(C(C)=O)cn1 + hydrogen ([H][H]) → COc1ccc(C(C)O)cn1	-48	-11
COc1ccc(C(C)=O)cn1 + nitric acid (O[N+](=O)[O-]) → COc1cc([N+](=O)[O-])c(C(C)=O)cn1 + water (O)	-89	-83